A relaxed molecule, computed positions (nm). Atoms in the order of the SMILES, hydrogens last

**C[S@](=O)c1ccc(-c2ccc(C#N)cc2)s1**

{"atoms": ["C", "S", "O", "C", "C", "C", "C", "C", "C", "C", "C", "C", "N", "C", "C", "S", "H", "H", "H", "H", "H", "H", "H", "H", "H"],
 "positions": [[0.2507, 0.2615, -0.3119], [0.0798, 0.3156, -0.2961], [0.0815, 0.4278, -0.1998], [0.0208, 0.1729, -0.2096], [-0.0499, 0.0683, -0.2625], [-0.0818, -0.0291, -0.1647], [-0.0366, 0.0043, -0.0394], [-0.0541, -0.0706, 0.0852], [-0.0578, -0.0055, 0.209], [-0.0749, -0.0773, 0.3263], [-0.0889, -0.2161, 0.3213], [-0.107, -0.2908, 0.4424], [-0.1216, -0.3513, 0.54], [-0.0853, -0.2822, 0.1984], [-0.0675, -0.2098, 0.0817], [0.0464, 0.1556, -0.0409], [0.2539, 0.1694, -0.3697], [0.3038, 0.3411, -0.3637], [0.2915, 0.247, -0.2121], [-0.0788, 0.0629, -0.3664], [-0.1397, -0.118, -0.1848], [-0.0491, 0.1021, 0.2134], [-0.0781, -0.0265, 0.4215], [-0.0953, -0.3897, 0.1952], [-0.0621, -0.2617, -0.0129]]}